## Geometry (calculated, isolated molecules, Å, at the energy minimum)

34
C10H13FN4O5S
C -1.4335 1.5999 -0.8172
H -1.3298 -0.2353 -1.9113
C -0.0766 2.1140 -1.2843
C 1.0402 1.5436 -0.4403
H -1.6293 1.9265 0.2071
H -5.1825 -1.9784 -1.5145
C -0.3259 -0.5188 -0.0104
O 1.5128 0.2490 2.3648
N 2.1255 -0.5382 0.3043
C 2.2814 -0.3358 1.6278
S -4.2256 0.0296 -1.4382
F 2.2618 1.9737 -0.9511
O -4.6635 1.2717 -0.8922
O -3.8472 -0.1097 -2.8070
C 1.0276 0.0233 -0.4668
H -5.6714 -1.0839 -0.1676
O 3.8416 -0.8226 3.4287
H -0.4870 -0.2589 1.0356
O -2.9731 -1.2317 0.4971
H 2.9023 -0.9599 -0.1777
N 4.4555 -1.5652 1.4448
C -2.7766 -0.4911 -0.4266
H 6.2946 -2.3989 2.2226
C -1.4463 0.0638 -0.8632
H 0.9787 1.8960 0.5898
H -0.0419 3.2013 -1.2348
N 5.0742 -1.4531 3.6091
H 0.0920 1.8268 -2.3253
N -5.3820 -1.0646 -1.1350
H -0.3168 -1.6065 -0.0750
C 3.5570 -0.9354 2.1377
C 5.3800 -1.8656 2.4121
H 1.2059 -0.2803 -1.5011
H -2.2221 2.0143 -1.4419

Structure: NS(=O)(=O)C(=O)[C@H]1CC[C@H](F)[C@@H](NC(=O)c2ncno2)C1